Bonds broken and formed (calculated, isolated molecules, 298.15 K, bond dissociation enthalpies in kJ/mol, ±2 kJ/mol)

O=C(C=CCO)C1CO1 + water (O) -> OC=CCO + formyloxirane (O=CC1CO1): ΔH 59.9 kJ/mol
  broken: C-C in O=C(C=CCO)C1CO1 412.7, O-H in water (O) 496.4
  formed: C-O in OC=CCO 467.5, C-H in formyloxirane (O=CC1CO1) 381.7